## Vibrations of C=C/C=C(/CC#N)C(=O)SC, C8H9NOS, calculated (isolated molecules, harmonic)

Harmonic vibrations (cm^-1): 22, 52, 92, 97, 116, 130, 170, 201, 230, 245, 278, 346, 363, 424, 440, 515, 618, 662, 706, 727, 745, 889, 910, 949, 977, 982, 985, 988, 1024, 1029, 1150, 1233, 1239, 1327, 1337, 1356, 1398, 1460, 1467, 1470, 1478, 1637, 1689, 1696, 2302, 3058, 3066, 3100, 3145, 3150, 3167, 3170, 3204, 3248
Zero-point energy: 4.120 eV
Entropy at 298.15 K (vibrations below 60 cm^-1 counted as 60): 467.9 J/(mol K)
Rotational constants (GHz): 1.250, 0.647, 0.448